## Computed conformers of O=[N+]([O-])C[C@H](CO)c1ccc(F)cc1 (isolated molecules, atoms numbered as in the SMILES, hydrogens last, from a machine-learned potential, ±0.1 kcal/mol)

conformer,shape,relative energy (kcal/mol)
1,O1-N2-C4-C5 -72°; N2-C4-C5-C6 61°; C4-C5-C6-O7 46°; C5-C6-O7-H20 -85°; C4-C5-C8-C9 -106°; hydrogen bond O7-H···O1 2.24 Å,0.00
2,O1-N2-C4-C5 -128°; N2-C4-C5-C6 -179°; C4-C5-C6-O7 57°; C5-C6-O7-H20 177°; C4-C5-C8-C9 -118°,0.55
3,O1-N2-C4-C5 53°; N2-C4-C5-C6 -174°; C4-C5-C6-O7 57°; C5-C6-O7-H20 73°; C4-C5-C8-C9 -115°,0.65
4,O1-N2-C4-C5 -56°; N2-C4-C5-C6 -59°; C4-C5-C6-O7 -56°; C5-C6-O7-H20 164°; C4-C5-C8-C9 61°,0.93
5,O1-N2-C4-C5 -68°; N2-C4-C5-C6 -60°; C4-C5-C6-O7 178°; C5-C6-O7-H20 61°; C4-C5-C8-C9 60°,1.16